# Heats of reaction, computed (isolated molecules, 298.15 K, ±3 kJ/mol)

reaction,type,reaction enthalpy (kJ/mol),Gibbs energy of reaction (kJ/mol),log10 K
NC(=O)N(CCO)C(=O)O + O (water) ⇌ N (ammonia) + O=C(O)N(CCO)C(=O)O,hydrolysis of the C(=O)-N bond,21.2,21.8,-3.8
NC(=O)N(CCO)C(=O)O + CN (methylamine) ⇌ CNC(=O)N(CCO)C(N)=O + O (water),condensation of the acid with methylamine,-26.3,-24.6,4.3
CC(C)(C)CSCc1ccccc1 + OO (hydrogen peroxide) ⇌ CC(C)(C)CS(=O)Cc1ccccc1 + O (water),oxidation of the sulfur atom with hydrogen peroxide,-217.5,-211.9,37.1
CC(C)(C)CSCc1ccccc1 + O[N+](=O)[O-] (nitric acid) ⇌ CC(C)(C)CSCc1cccc([N+](=O)[O-])c1 + O (water),nitration of the aromatic ring with nitric acid,-128.9,-121.4,21.3
CC(=O)ON=CCCO + ClCl (chlorine) ⇌ CC(=O)ON=CCC(O)Cl + Cl (hydrogen chloride),chlorination of a saturated carbon,-139.1,-134.0,23.5
CC(=O)ON=CCCO + C (methane) ⇌ CCC=NOC(C)=O + CO (methanol),exchange of groups with methane,32.4,24.7,-4.3